# Heats of reaction (calculated, isolated molecules, 298.15 K, machine-learned potential, ±0.9 kcal/mol)

reaction: reaction enthalpy (kcal/mol); ΔG (kcal/mol); log10 K
COc1ccc(C(CO)OP(=O)(O)O)cc1 + chlorine, ClCl → O=P(O)(O)OC(CO)c1ccc(OCCl)cc1 + hydrogen chloride, Cl: -27.5; -27.0; 19.8
COc1ccc(C(CO)OP(=O)(O)O)cc1 + water, O → COc1ccc(C(O)CO)cc1 + phosphoric acid, O=P(O)(O)O: 5.5; 2.7; -2.0
COc1ccc(C(CO)OP(=O)(O)O)cc1 + chlorine, ClCl → COc1ccc(C(CO)OP(=O)(O)O)cc1Cl + hydrogen chloride, Cl: -24.2; -24.1; 17.7
COc1ccc(C(CO)OP(=O)(O)O)cc1 + nitric acid, O[N+](=O)[O-] → COc1ccc(C(CO)OP(=O)(O)O)cc1[N+](=O)[O-] + water, O: -20.9; -20.0; 14.7